Proton affinity by substituent, calculated (gas phase, 298.15 K, ±0.019 eV)

substituent      molecule            product                  proton affinity (eV)
nitro            O=CCNC[N+](=O)[O-]  O=CC[NH2+]C[N+](=O)[O-]  8.688
fluoro           O=CCNCF             O=CC[NH2+]CF             8.924
bromo            O=CCNCBr            O=CC[NH2+]CBr            8.937
chloro           O=CCNCCl            O=CC[NH2+]CCl            8.963
hydroxy          O=CCNCO             O=CC[NH2+]CO             9.303
ethynyl          C#CCNCC=O           C#CC[NH2+]CC=O           9.427
formyl           O=CCNCC=O           O=CC[NH2+]CC=O           9.459
carboxy          O=CCNCC(=O)O        O=CC[NH2+]CC(=O)O        9.459
methylthio       CSCNCC=O            CSC[NH2+]CC=O            9.487
methoxycarbonyl  COC(=O)CNCC=O       COC(=O)C[NH2+]CC=O       9.577
vinyl            C=CCNCC=O           C=CC[NH2+]CC=O           9.616
acetyl           CC(=O)CNCC=O        CC(=O)C[NH2+]CC=O        9.630
carbamoyl        NC(=O)CNCC=O        NC(=O)C[NH2+]CC=O        9.635
methyl           CCNCC=O             CC[NH2+]CC=O             9.649
dimethylamino    CN(C)CNCC=O         CN(C)C[NH2+]CC=O         9.695
ethyl            CCCNCC=O            CCC[NH2+]CC=O            9.700
acetamido        CC(=O)NCNCC=O       CC(=O)NC[NH2+]CC=O       9.704
cyclopropyl      O=CCNCC1CC1         O=CC[NH2+]CC1CC1         9.743
isopropyl        CC(C)CNCC=O         CC(C)C[NH2+]CC=O         9.744
benzyl           O=CCNCCc1ccccc1     O=CC[NH2+]CCc1ccccc1     9.878

substituent    molecule          product                proton affinity (eV)
H              C#CCP             C#CC[PH3+]             8.685
chloromethyl   C#CCPCCl          C#CC[PH2+]CCl          8.912
vinyl          C#CCPC=C          C#CC[PH2+]C=C          9.198
phenoxy        C#CCPOc1ccccc1    C#CC[PH2+]Oc1ccccc1    9.236
isopropyl      C#CCPC(C)C        C#CC[PH2+]C(C)C        9.429
4-aminophenyl  C#CCPc1ccc(N)cc1  C#CC[PH2+]c1ccc(N)cc1  9.706